Isomers, computed (gas phase, 298.15 K)

C11H20O (±0.9 kJ/mol):

isomer: ΔH relative to the lowest isomer listed (kJ/mol)
OC[C@@H]1CC[C@@H]2CCCCC[C@H]21: 4.4
OC[C@@H]1CC[C@H]2CCCCC[C@H]21: 0.0
OC[C@@H]1CC[C@@H]2CCCCC[C@@H]21: 12.4
OC[C@@H]1CC[C@H]2CCCCC[C@@H]21: 11.4

C15H25BrO2S (±1.2 kJ/mol):

C[C@@H]1CS[C@@H]2OC[C@@]3(Br)COC[C@@]3(C(C)(C)C)[C@H]2C1: 13.0
C[C@@H]1CS[C@@H]2OC[C@@]3(Br)COC[C@@]3(C(C)(C)C)[C@@H]2C1: 13.4
C[C@@H]1CS[C@@H]2OC[C@]3(Br)COC[C@]3(C(C)(C)C)[C@H]2C1: 19.9
C[C@@H]1CS[C@@H]2OC[C@]3(Br)COC[C@]3(C(C)(C)C)[C@@H]2C1: 0.0

C9H16BrClN2S (±1 kJ/mol):

Cl[C@@H]1NC[C@@H]2SC[C@@H](CCBr)CN[C@H]12: 15.5
Cl[C@@H]1NC[C@H]2SC[C@H](CCBr)CN[C@@H]12: 0.0
Cl[C@@H]1NC[C@H]2SC[C@@H](CCBr)CN[C@@H]12: 4.2
Cl[C@@H]1NC[C@@H]2SC[C@H](CCBr)CN[C@@H]12: 20.8

C9H12N2O2 (±1 kJ/mol):

N#CC/C=N\OC(=O)CC1CCC1: 0.0
N#CC/C=N/OC(=O)CC1CCC1: 0.9

C14H18F3N3O3 (±1.4 kJ/mol):

CNc1ccc(NO)cc1C(=O)N[C@@H]1CCC[C@@H]1OC(F)(F)F: 0.0
CNc1ccc(NO)cc1C(=O)N[C@@H]1CCC[C@H]1OC(F)(F)F: 5.7

C9H9N3O2 (±3 kJ/mol):

CO[C@@H](O)c1cnc2cnccc2n1: 37.9
OCCc1cc2cnnnc2cc1O: 138.4
COC(=O)n1nnc2cc(C)ccc21: 35.9
N#CCOC(=O)c1ncccc1CN: 37.5
OCCOc1ncnc2ncccc12: 0.0
C=Cc1cccnc1C(/C=N/O)=N\O: 353.5
C#CNC(=O)c1cc(OCC)ncn1: 135.6

C12H16N6 (±1.2 kJ/mol):

CC/C(=N/c1cccnc1)c1nnnn1C(C)C: 2.8
CC/C(=N\c1cccnc1)c1nnnn1C(C)C: 0.0

C4H6N2O4 (±0.8 kJ/mol):

CC(=O)O/C=N/C[N+](=O)[O-]: 2.9
CC(=O)O/C=N\C[N+](=O)[O-]: 0.0